**Computed conformers of C#C[C@H]1C[C@H](CC(=O)c2ccncn2)[C@@H](N)CC[C@H]1OC(F)(F)F (gas phase, atoms numbered as in the SMILES, hydrogens last, machine-learned potential, ±0.1 kcal/mol)**

conformer: shape, relative energy (kcal/mol)
1: C4-C5-C6-C7 169°; C5-C6-C7-O8 -32°; C6-C7-C9-C10 -176°; C5-C15-N16-H36 -160°; C18-C19-O20-C21 -116°, 0.00
2: C4-C5-C6-C7 164°; C5-C6-C7-O8 -52°; C6-C7-C9-C10 173°; C5-C15-N16-H36 158°; C18-C19-O20-C21 -105°, 0.10
3: C4-C5-C6-C7 157°; C5-C6-C7-O8 -53°; C6-C7-C9-C10 171°; C5-C15-N16-H36 -77°; C18-C19-O20-C21 -100°, 0.73
4: C4-C5-C6-C7 163°; C5-C6-C7-O8 127°; C6-C7-C9-C10 165°; C5-C15-N16-H36 -72°; C18-C19-O20-C21 -100°, 1.20
5: C4-C5-C6-C7 74°; C5-C6-C7-O8 7°; C6-C7-C9-C10 -174°; C5-C15-N16-H36 69°; C18-C19-O20-C21 -139°, 1.25